# Calculated conformers (isolated molecules, atoms numbered as in the SMILES, hydrogens last, ±0.4 kJ/mol)

## CCO[C@H]1S[C@@]1(Cl)N/C=N/O

conformer: shape, relative energy (kJ/mol)
- 1: C1-C2-O3-C4 180°; C2-O3-C4-S5 78°; S5-C6-N8-C9 -75°; C6-N8-C9-N10 149°; C9-N10-O11-H20 179°, 0.00
- 2: C1-C2-O3-C4 -180°; C2-O3-C4-S5 78°; S5-C6-N8-C9 -66°; C6-N8-C9-N10 -9°; C9-N10-O11-H20 179°; hydrogen bond N8-H···O3 2.17 Å, 1.03
- 3: C1-C2-O3-C4 65°; C2-O3-C4-S5 69°; S5-C6-N8-C9 -66°; C6-N8-C9-N10 -9°; C9-N10-O11-H20 179°; hydrogen bond N8-H···O3 2.17 Å, 4.31
- 4: C1-C2-O3-C4 179°; C2-O3-C4-S5 80°; S5-C6-N8-C9 150°; C6-N8-C9-N10 146°; C9-N10-O11-H20 178°, 5.97
- 5: C1-C2-O3-C4 -71°; C2-O3-C4-S5 97°; S5-C6-N8-C9 -73°; C6-N8-C9-N10 148°; C9-N10-O11-H20 179°, 6.57

## CCO[C@H]1S[C@@]1(Cl)N/C=N\O

- 1: C1-C2-O3-C4 180°; C2-O3-C4-S5 77°; S5-C6-N8-C9 -77°; C6-N8-C9-N10 161°; C9-N10-O11-H20 -179°, 0.00
- 2: C1-C2-O3-C4 178°; C2-O3-C4-S5 80°; S5-C6-N8-C9 145°; C6-N8-C9-N10 162°; C9-N10-O11-H20 -178°, 5.78
- 3: C1-C2-O3-C4 177°; C2-O3-C4-S5 -174°; S5-C6-N8-C9 -82°; C6-N8-C9-N10 159°; C9-N10-O11-H20 -177°, 10.35
- 4: C1-C2-O3-C4 179°; C2-O3-C4-S5 80°; S5-C6-N8-C9 28°; C6-N8-C9-N10 -163°; C9-N10-O11-H20 177°, 11.97

## CN(c1nnno1)S(=O)(=O)c1nncs1

- 1: C1-N2-C3-N4 13°; C1-N2-S8-O9 -151°; N2-S8-C11-N12 -39°, 0.00
- 2: C1-N2-C3-N4 159°; C1-N2-S8-O9 148°; N2-S8-C11-N12 48°, 1.06

19
CN(c1nnno1)S(=O)(=O)c1nncs1 conformer 1, 0.00 kJ/mol
C -2.053 0.365 -1.154
N -1.321 -0.188 0.001
C -1.080 0.680 1.031
N -1.653 1.846 1.160
N -1.096 2.338 2.311
N -0.269 1.573 2.830
O -0.212 0.391 1.977
S -0.407 -1.560 -0.159
O -0.371 -2.246 1.080
O -0.842 -2.181 -1.355
C 1.215 -0.908 -0.409
N 1.412 0.148 -1.140
N 2.735 0.476 -1.211
C 3.472 -0.353 -0.525
S 2.617 -1.601 0.283
H -2.247 -0.447 -1.842
H -2.985 0.782 -0.786
H -1.459 1.141 -1.630
H 4.544 -0.256 -0.462

19
CN(c1nnno1)S(=O)(=O)c1nncs1 conformer 2, 1.06 kJ/mol
C 1.662 1.539 -0.778
N 0.272 1.052 -0.761
C -0.050 0.014 -1.588
N -1.057 -0.811 -1.484
N -0.894 -1.638 -2.564
N 0.105 -1.366 -3.250
O 0.738 -0.223 -2.618
S -0.717 1.361 0.544
O -2.053 1.489 0.095
O -0.062 2.382 1.278
C -0.631 -0.148 1.451
N 0.510 -0.718 1.699
N 0.354 -1.871 2.409
C -0.904 -2.111 2.661
S -2.012 -0.963 2.040
H 1.726 2.380 -0.101
H 1.898 1.859 -1.788
H 2.340 0.750 -0.461
H -1.225 -2.978 3.217

## C#CCC1=C[C@H](O)C1

- 1: C2-C3-C4-C5 129°; C5-C6-O7-H14 -44°, 0.00
- 2: C2-C3-C4-C5 -122°; C5-C6-O7-H14 -45°, 0.70
- 3: C2-C3-C4-C5 -122°; C5-C6-O7-H14 180°, 4.02
- 4: C2-C3-C4-C5 133°; C5-C6-O7-H14 179°, 4.81

16
C#CCC1=C[C@H](O)C1 conformer 1, 0.00 kJ/mol
C -0.093 -3.259 0.371
C 0.469 -2.226 0.629
C 1.129 -0.951 0.920
C 0.410 0.200 0.296
C -0.051 1.373 0.755
C -0.473 1.849 -0.619
O -1.821 2.199 -0.820
C 0.006 0.454 -1.142
H -0.585 -4.173 0.149
H 1.195 -0.805 1.998
H 2.151 -0.990 0.536
H -0.080 1.834 1.732
H 0.112 2.679 -1.011
H -2.363 1.520 -0.409
H 0.808 0.462 -1.881
H -0.814 -0.165 -1.504

16
C#CCC1=C[C@H](O)C1 conformer 2, 0.70 kJ/mol
C -2.846 0.718 1.634
C -2.217 -0.044 0.944
C -1.424 -0.945 0.107
C -0.111 -0.336 -0.263
C 0.492 -0.052 -1.427
C 1.662 0.637 -0.758
O 2.961 0.157 -1.012
C 0.990 0.249 0.600
H -3.408 1.385 2.238
H -1.255 -1.875 0.656
H -1.983 -1.197 -0.795
H 0.225 -0.201 -2.463
H 1.705 1.712 -0.923
H 2.935 -0.801 -0.956
H 0.702 1.071 1.254
H 1.574 -0.478 1.164

16
C#CCC1=C[C@H](O)C1 conformer 3, 4.02 kJ/mol
C -0.825 3.194 0.716
C -1.051 2.207 0.062
C -1.298 0.990 -0.714
C -0.279 -0.063 -0.426
C 0.596 -0.745 -1.176
C 1.218 -1.438 0.006
O 1.135 -2.846 -0.058
C 0.150 -0.699 0.880
H -0.632 4.069 1.285
H -2.293 0.613 -0.468
H -1.294 1.226 -1.779
H 0.820 -0.773 -2.233
H 2.241 -1.119 0.222
H 1.557 -3.209 0.723
H 0.530 -0.020 1.645
H -0.575 -1.386 1.314

16
C#CCC1=C[C@H](O)C1 conformer 4, 4.81 kJ/mol
C -2.536 -0.310 2.166
C -1.669 0.398 1.718
C -0.598 1.226 1.162
C 0.124 0.536 0.052
C 0.508 0.897 -1.180
C 1.259 -0.385 -1.425
O 0.803 -1.103 -2.551
C 0.739 -0.846 -0.023
H -3.303 -0.928 2.559
H 0.110 1.461 1.962
H -1.005 2.172 0.807
H 0.376 1.786 -1.780
H 2.345 -0.264 -1.456
H 1.336 -1.895 -2.640
H 0.014 -1.655 -0.096
H 1.497 -1.088 0.724

## COCC(=O)Nc1nnc([Si](C)(C)CNN)[nH]1

- 1: C1-O2-C3-C4 179°; O2-C3-C4-O5 179°; C3-C4-N6-C7 -177°; C4-N6-C7-N8 170°; N9-C10-Si11-C12 50°; hydrogen bond N17-H···O5 2.22 Å, 0.00
- 2: C1-O2-C3-C4 83°; O2-C3-C4-O5 -165°; C3-C4-N6-C7 180°; C4-N6-C7-N8 178°; N9-C10-Si11-C12 -127°; hydrogen bond N15-H···N9 2.27 Å; hydrogen bond N17-H···O5 2.08 Å, 5.77
- 3: C1-O2-C3-C4 179°; O2-C3-C4-O5 -179°; C3-C4-N6-C7 -180°; C4-N6-C7-N8 -180°; N9-C10-Si11-C12 -150°; hydrogen bond N17-H···O5 2.08 Å, 9.76
- 4: C1-O2-C3-C4 180°; O2-C3-C4-O5 -179°; C3-C4-N6-C7 -180°; C4-N6-C7-N8 -179°; N9-C10-Si11-C12 -109°; hydrogen bond N17-H···O5 2.07 Å, 11.47
- 5: C1-O2-C3-C4 -84°; O2-C3-C4-O5 165°; C3-C4-N6-C7 -180°; C4-N6-C7-N8 -178°; N9-C10-Si11-C12 -171°; hydrogen bond N17-H···O5 2.09 Å, 12.62

## C=Cc1c[nH]c2cc(C(=O)OC)ccc12

- 1: C1-C2-C3-C4 -177°; C7-C8-C9-O10 0°; C8-C9-O11-C12 -179°, 0.00
- 2: C1-C2-C3-C4 175°; C7-C8-C9-O10 178°; C8-C9-O11-C12 180°, 1.01
- 3: C1-C2-C3-C4 0°; C7-C8-C9-O10 0°; C8-C9-O11-C12 180°, 2.95
- 4: C1-C2-C3-C4 17°; C7-C8-C9-O10 180°; C8-C9-O11-C12 -180°, 3.62
- 5: C1-C2-C3-C4 -22°; C7-C8-C9-O10 0°; C8-C9-O11-C12 180°, 7.60